Computed reaction enthalpies from bond strengths (isolated molecules, 298.15 K, bond dissociation enthalpies in kJ/mol, ±2 kJ/mol)

CC(=O)OC(C)(C)CCO + [H][H] (hydrogen) → CC(=O)OC(C)C + CCO (ethanol); broken C-C in CC(=O)OC(C)(C)CCO 369.7, H-H in [H][H] (hydrogen) 435.4; formed C-H in CC(=O)OC(C)C 415.4, C-H in CCO (ethanol) 426.3; ΔH 805.1 - 841.7 = -36.6 kJ/mol

CC(=O)OC(C)(C)CCl + N (ammonia) → CC(=O)OC(C)(C)CN + Cl (hydrogen chloride); broken C-Cl in CC(=O)OC(C)(C)CCl 355.9, N-H in N (ammonia) 448.6; formed C-N in CC(=O)OC(C)(C)CN 363.0, Cl-H in Cl (hydrogen chloride) 431.1; ΔH 804.5 - 794.1 = 10.4 kJ/mol